## Bond dissociation enthalpies of C#CCN(C)C=COc1ccccc1 (calculated, gas phase, 298.15 K, machine-learned potential, ±2 kJ/mol)

| bond | radicals formed | bond dissociation enthalpy (kJ/mol) |
| --- | --- | --- |
| C-N | C#C[CH2] + C[N]C=COc1ccccc1 | 219.5 |
| C-O | C#CCN(C)C=C[O] + [c]1ccccc1 | 272.4 |
| C-N | C#CC[N]C=COc1ccccc1 + [CH3] | 273.7 |
| C-O | [CH]=CN(C)CC#C + [O]c1ccccc1 | 326.5 |
| C-H | C#C[CH]N(C)C=COc1ccccc1 + [H] | 335.7 |
| C-H | C#CCN([CH2])C=COc1ccccc1 + [H] | 387.3 |
| C-N | C#CC[N]C + [CH]=COc1ccccc1 | 405.6 |
| C-H | C#CCN(C)[C]=COc1ccccc1 + [H] | 443.0 |
| C-H | C#CCN(C)C=[C]Oc1ccccc1 + [H] | 453.8 |
| C-H | C#CCN(C)C=COc1c[c]ccc1 + [H] | 471.0 |
| C-H | C#CCN(C)C=COc1cc[c]cc1 + [H] | 474.9 |
| C-H | C#CCN(C)C=COc1[c]cccc1 + [H] | 475.4 |
| C-C | [C]#C + [CH2]N(C)C=COc1ccccc1 | 481.1 |
| C-H | [C]#CCN(C)C=COc1ccccc1 + [H] | 553.4 |